Computed conformers (isolated molecules, atoms numbered as in the SMILES, hydrogens last, machine-learned potential, ±0.004 eV)

**CCO[C@@H]1CO[C@@H]2O[C@H](C#N)S[C@@H]2C1**

conformer,shape,ΔE (eV)
1,C1-C2-O3-C4 -172°; C2-O3-C4-C5 73°; O3 on C4 equatorial; O8 on C7 axial; S12 on C13 equatorial,0.000
2,C1-C2-O3-C4 170°; C2-O3-C4-C5 53°; O3 on C4 equatorial; O8 on C7 axial; S12 on C13 equatorial,0.003
3,C1-C2-O3-C4 176°; C2-O3-C4-C5 60°; O3 on C4 equatorial; O8 on C7 axial; S12 on C13 equatorial,0.003
4,C1-C2-O3-C4 166°; C2-O3-C4-C5 -168°,0.071
5,C1-C2-O3-C4 -174°; C2-O3-C4-C5 -66°,0.084

**CCO[C@@H]1CO[C@@H]2O[C@H](C#N)S[C@H]2C1**

conformer,shape,ΔE (eV)
1,C1-C2-O3-C4 -168°; C2-O3-C4-C5 -67°; O3 on C4 axial; O8 on C7 equatorial; S12 on C13 equatorial,0.000
2,C1-C2-O3-C4 -177°; C2-O3-C4-C5 -75°; O3 on C4 axial; O8 on C7 equatorial; S12 on C13 equatorial,0.003
3,C1-C2-O3-C4 -85°; C2-O3-C4-C5 -83°; O3 on C4 axial; O8 on C7 equatorial; S12 on C13 equatorial,0.058
4,C1-C2-O3-C4 -169°; C2-O3-C4-C5 68°; O3 on C4 axial; O8 on C7 equatorial; S12 on C13 equatorial,0.154
5,C1-C2-O3-C4 -178°; C2-O3-C4-C5 -159°,0.210

**NC[C@@H](CC(=O)O)OC(F)(F)F**

conformer,shape,ΔE (eV)
1,H13-N1-C2-C3 -172°; N1-C2-C3-C4 177°; C2-C3-C4-C5 -72°; C3-C4-C5-O6 -7°; C4-C5-O7-H20 179°,0.000
2,H13-N1-C2-C3 -68°; N1-C2-C3-C4 -58°; C2-C3-C4-C5 -170°; C3-C4-C5-O6 25°; C4-C5-O7-H20 -178°,0.014
3,H13-N1-C2-C3 58°; N1-C2-C3-C4 179°; C2-C3-C4-C5 -64°; C3-C4-C5-O6 132°; C4-C5-O7-H20 -178°,0.025
4,H13-N1-C2-C3 -67°; N1-C2-C3-C4 -56°; C2-C3-C4-C5 -176°; C3-C4-C5-O6 -123°; C4-C5-O7-H20 -179°,0.035
5,H13-N1-C2-C3 61°; N1-C2-C3-C4 -62°; C2-C3-C4-C5 -171°; C3-C4-C5-O6 27°; C4-C5-O7-H20 -178°,0.056

**CC(=O)O/C=C/CCCl**

conformer,shape,ΔE (eV)
1,C1-C2-O4-C5 180°; C2-O4-C5-C6 176°; C5-C6-C7-C8 117°; C6-C7-C8-Cl9 64°,0.000
2,C1-C2-O4-C5 179°; C2-O4-C5-C6 178°; C5-C6-C7-C8 116°; C6-C7-C8-Cl9 177°,0.001
3,C1-C2-O4-C5 -178°; C2-O4-C5-C6 -176°; C5-C6-C7-C8 119°; C6-C7-C8-Cl9 -65°,0.015
4,C1-C2-O4-C5 -180°; C2-O4-C5-C6 180°; C5-C6-C7-C8 0°; C6-C7-C8-Cl9 180°,0.038
5,C1-C2-O4-C5 -176°; C2-O4-C5-C6 -171°; C5-C6-C7-C8 2°; C6-C7-C8-Cl9 70°,0.062

**CC(=O)O/C=C\CCCl**

conformer,shape,ΔE (eV)
1,C1-C2-O4-C5 -180°; C2-O4-C5-C6 180°; C5-C6-C7-C8 111°; C6-C7-C8-Cl9 178°,0.000
2,C1-C2-O4-C5 180°; C2-O4-C5-C6 179°; C5-C6-C7-C8 114°; C6-C7-C8-Cl9 64°,0.003
3,C1-C2-O4-C5 179°; C2-O4-C5-C6 -178°; C5-C6-C7-C8 113°; C6-C7-C8-Cl9 -66°,0.012
4,C1-C2-O4-C5 -179°; C2-O4-C5-C6 179°; C5-C6-C7-C8 106°; C6-C7-C8-Cl9 179°,0.016
5,C1-C2-O4-C5 180°; C2-O4-C5-C6 -177°; C5-C6-C7-C8 117°; C6-C7-C8-Cl9 -65°,0.031

**CC(C)c1ncc(C(=O)O)cn1**

conformer,shape,ΔE (eV)
1,C1-C2-C4-N5 61°; C6-C7-C8-O9 0°; C7-C8-O10-H21 -180°,0.000
2,C1-C2-C4-N5 57°; C6-C7-C8-O9 163°; C7-C8-O10-H21 -7°,0.294